Calculated bond lengths and angles (gas phase, atoms numbered as in the SMILES, hydrogens last):

**CC[C@@H]1C[C@H]1c1ccc(N)cc1**

bond	length (Å)
C1-C2	1.523
C2-C3	1.505
C3-C4	1.496
C4-C5	1.512
C5-C6	1.483
C6:C7	1.394
C7:C8	1.389
C8:C9	1.394
C9-N10	1.401
C9:C11	1.395
C11:C12	1.388
C5-C3	1.508
C12:C6	1.397

angle	value (degrees)
C1-C2-C3	112.1
C2-C3-C4	120.4
C2-C3-C5	119.2
C4-C3-C5	60.4
C3-C4-C5	60.2
C4-C5-C6	121.2
C4-C5-C3	59.4
C6-C5-C3	121.4
C5-C6-C7	120.1
C5-C6-C12	122.5
C7-C6-C12	117.4
C6-C7-C8	121.7
C7-C8-C9	120.5
C8-C9-N10	120.9

**CN(C)[C@@H]1C[C@@H]1Br**

bond	length (Å)
C1-N2	1.452
N2-C3	1.453
N2-C4	1.425
C4-C5	1.504
C5-C6	1.497
C6-Br7	1.905
C6-C4	1.500

angle	value (degrees)
C1-N2-C3	111.1
C1-N2-C4	110.9
C3-N2-C4	110.6
N2-C4-C5	117.8
N2-C4-C6	119.7
C5-C4-C6	59.8
C4-C5-C6	60.0
C5-C6-Br7	119.5
C5-C6-C4	60.2
Br7-C6-C4	120.9

**CN(C)[C@@H]1C[C@H]1Br**

bond	length (Å)
C1-N2	1.453
N2-C3	1.454
N2-C4	1.430
C4-C5	1.504
C5-C6	1.497
C6-Br7	1.908
C6-C4	1.490

angle	value (degrees)
C1-N2-C3	110.9
C1-N2-C4	110.8
C3-N2-C4	110.5
N2-C4-C5	117.9
N2-C4-C6	116.6
C5-C4-C6	60.0
C4-C5-C6	59.5
C5-C6-Br7	119.4
C5-C6-C4	60.5
Br7-C6-C4	119.5

**CN(C)[C@@H]1C[C@@H]1C(F)F**

bond	length (Å)
C1-N2	1.454
N2-C3	1.456
N2-C4	1.432
C4-C5	1.495
C5-C6	1.506
C6-C7	1.485
C7-F8	1.363
C7-F9	1.366
C6-C4	1.504

angle	value (degrees)
C1-N2-C3	110.5
C1-N2-C4	110.5
C3-N2-C4	110.7
N2-C4-C5	117.6
N2-C4-C6	118.9
C5-C4-C6	60.3
C4-C5-C6	60.1
C5-C6-C7	117.7
C5-C6-C4	59.6
C7-C6-C4	119.6
C6-C7-F8	110.2
C6-C7-F9	110.2
F8-C7-F9	106.1

**CN(C)[C@@H]1C[C@H]1C(F)F**

bond	length (Å)
C1-N2	1.454
N2-C3	1.453
N2-C4	1.431
C4-C5	1.497
C5-C6	1.506
C6-C7	1.488
C7-F8	1.364
C7-F9	1.362
C6-C4	1.495

angle	value (degrees)
C1-N2-C3	110.7
C1-N2-C4	110.5
C3-N2-C4	110.5
N2-C4-C5	118.0
N2-C4-C6	116.7
C5-C4-C6	60.4
C4-C5-C6	59.7
C5-C6-C7	120.2
C5-C6-C4	59.8
C7-C6-C4	120.1
C6-C7-F8	110.0
C6-C7-F9	111.0
F8-C7-F9	106.7

**CN(C)[C@@H]1C[C@@H]1[C@H]1CO1**

bond	length (Å)
C1-N2	1.452
N2-C3	1.455
N2-C4	1.430
C4-C5	1.497
C5-C6	1.510
C6-C7	1.481
C7-C8	1.461
C8-O9	1.431
C6-C4	1.504
O9-C7	1.436

angle	value (degrees)
C1-N2-C3	111.0
C1-N2-C4	110.8
C3-N2-C4	110.7
N2-C4-C5	117.5
N2-C4-C6	118.2
C5-C4-C6	60.4
C4-C5-C6	60.0
C5-C6-C7	119.0
C5-C6-C4	59.6
C7-C6-C4	119.7
C6-C7-C8	121.1
C6-C7-O9	115.8
C8-C7-O9	59.2
C7-C8-O9	59.5